Calculated conformers of CS(=O)(=O)[C@H]1CC[C@H](C(=O)O)CC1 (gas phase, atoms numbered as in the SMILES, hydrogens last, ±0.004 eV):

conformer: shape | energy above the lowest (eV)
- 1: C1-S2-C5-C6 175°; C7-C8-C9-O10 -109°; C8-C9-O11-H23 -178°; S2 on C5 equatorial; C9 on C8 equatorial | 0.000
- 2: C1-S2-C5-C6 -65°; C7-C8-C9-O10 -111°; C8-C9-O11-H23 -179°; S2 on C5 equatorial; C9 on C8 equatorial | 0.023
- 3: C1-S2-C5-C6 62°; C7-C8-C9-O10 117°; C8-C9-O11-H23 180°; S2 on C5 equatorial; C9 on C8 equatorial | 0.040
- 4: C1-S2-C5-C6 169°; C7-C8-C9-O10 -108°; C8-C9-O11-H23 -177° | 0.202
- 5: C1-S2-C5-C6 174°; C7-C8-C9-O10 -103°; C8-C9-O11-H23 3°; S2 on C5 equatorial; C9 on C8 equatorial | 0.222